## Bonds broken and formed (calculated, isolated molecules, 298.15 K, bond dissociation enthalpies in kJ/mol, from a machine-learned potential, ±2 kJ/mol)

CCCC=Cc1cccc(N)c1 + S -> CS + CCC=Cc1cccc(N)c1: ΔH 19.8 kJ/mol
  broken: C-C in CCCC=Cc1cccc(N)c1 375.2, S-H in S 380.5
  formed: C-S in CS 311.1, C-H in CCC=Cc1cccc(N)c1 424.8

NC(=O)c1cccc(C=CCO)c1 + ClCl -> NC(=O)c1cccc(C=CC(O)Cl)c1 + Cl: ΔH -138.4 kJ/mol
  broken: C-H in NC(=O)c1cccc(C=CCO)c1 317.9, Cl-Cl in ClCl 242.0
  formed: C-Cl in NC(=O)c1cccc(C=CC(O)Cl)c1 267.2, H-Cl in Cl 431.1

C=CCC1=CC(Cl)C1 + C -> CC1=CC(Cl)C1 + C=CC: ΔH 7.1 kJ/mol
  broken: C-C in C=CCC1=CC(Cl)C1 377.6, C-H in C 438.0
  formed: C-C in CC1=CC(Cl)C1 442.9, C-H in C=CC 365.6

C#CC1CCC=CC1C(C)(C)C + Br -> CC(C)(C)Br + C#CC1CC=CCC1: ΔH -5.0 kJ/mol
  broken: C-C in C#CC1CCC=CC1C(C)(C)C 284.1, Br-H in Br 364.7
  formed: C-Br in CC(C)(C)Br 297.3, C-H in C#CC1CC=CCC1 356.5